Distorted molecules, calculated positions (Å) and forces (eV/Å, ±0.009). Atoms in the order of the SMILES, hydrogens last

# FC[C@@H]1CCC=C[C@@H]1F

Energy above the relaxed shape: 2.19 eV

| atom | x (Å) | y (Å) | z (Å) | Fx (eV/Å) | Fy (eV/Å) | Fz (eV/Å) |
| --- | --- | --- | --- | --- | --- | --- |
| F1 | 1.32 | 1.51 | -2.40 | -0.19 | -0.28 | 0.61 |
| C2 | 0.81 | 0.26 | -2.07 | -1.36 | -0.22 | -2.56 |
| C3 | 0.27 | 0.12 | -0.74 | 9.24 | 2.50 | 5.52 |
| C4 | 0.07 | -1.19 | -0.16 | -2.04 | -1.68 | -0.51 |
| C5 | 0.00 | -1.28 | 1.36 | 0.11 | 0.43 | -0.09 |
| C6 | -0.66 | -0.07 | 1.96 | -0.04 | -0.01 | 0.02 |
| C7 | -0.87 | 1.06 | 1.29 | 0.16 | -0.18 | 0.03 |
| C8 | -0.45 | 1.24 | -0.14 | -1.52 | -0.07 | -0.44 |
| F9 | -1.59 | 1.16 | -0.96 | -1.92 | 0.98 | -0.30 |
| H10 | 1.55 | -0.49 | -2.36 | -0.11 | 0.00 | 0.38 |
| H11 | -0.11 | 0.12 | -2.63 | 0.19 | 0.07 | -1.28 |
| H12 | 1.49 | 0.41 | -0.06 | -2.42 | -0.45 | -1.26 |
| H13 | 0.73 | -1.97 | -0.56 | 0.03 | 0.27 | -0.12 |
| H14 | -0.93 | -1.36 | -0.58 | -0.51 | -1.20 | 0.35 |
| H15 | 1.01 | -1.38 | 1.77 | 0.03 | 0.05 | -0.05 |
| H16 | -0.54 | -2.18 | 1.66 | 0.00 | 0.01 | -0.10 |
| H17 | -0.97 | -0.14 | 2.99 | 0.00 | 0.00 | -0.02 |
| H18 | -1.38 | 1.89 | 1.76 | 0.04 | 0.04 | -0.06 |
| H19 | -0.04 | 2.24 | -0.30 | 0.30 | -0.27 | -0.13 |

Bond to hydrogen, length, relaxed length, force on H away from its neighbour:
C2–H10 1.09 1.09 -0.18
C2–H11 1.09 1.09 0.49
C3–H12 1.43 1.10 -2.76
C4–H13 1.10 1.10 -0.13
C4–H14 1.10 1.10 0.52
C5–H15 1.09 1.09 0.00
C5–H16 1.09 1.09 -0.04
C6–H17 1.08 1.08 -0.02
C7–H18 1.08 1.08 -0.01
C8–H19 1.09 1.09 -0.12

# C=C(/C=C\Cc1ccccc1)OC

Energy above the relaxed shape: 0.66 eV

| atom | x (Å) | y (Å) | z (Å) | Fx (eV/Å) | Fy (eV/Å) | Fz (eV/Å) |
| --- | --- | --- | --- | --- | --- | --- |
| C1 | 2.51 | 2.66 | 1.00 | 2.37 | -2.60 | 3.52 |
| C2 | 1.89 | 1.65 | 0.43 | -1.36 | -0.48 | -1.16 |
| C3 | 0.96 | 1.88 | -0.69 | 0.15 | 0.39 | -0.03 |
| C4 | 0.27 | 1.02 | -1.46 | 0.08 | 2.43 | -0.21 |
| C5 | 0.20 | -0.42 | -1.45 | 2.79 | -2.55 | -0.13 |
| C6 | -1.06 | -0.94 | -0.91 | -0.99 | -0.33 | 0.26 |
| C7 | -2.01 | -1.48 | -1.75 | -1.02 | -0.69 | -0.76 |
| C8 | -3.25 | -1.93 | -1.23 | 1.14 | 0.54 | 0.99 |
| C9 | -3.49 | -1.82 | 0.15 | 0.82 | 0.47 | -0.01 |
| C10 | -2.52 | -1.25 | 1.02 | -0.90 | -1.17 | -4.15 |
| C11 | -1.34 | -0.84 | 0.47 | 0.64 | 0.37 | -0.12 |
| O12 | 1.96 | 0.34 | 0.79 | 0.41 | 0.28 | 0.39 |
| C13 | 2.80 | 0.06 | 1.88 | 1.23 | -1.27 | -0.46 |
| H14 | 3.19 | 2.45 | 1.92 | -1.27 | 0.65 | -1.88 |
| H15 | 2.38 | 3.63 | 0.73 | -0.39 | 2.34 | -0.89 |
| H16 | 0.84 | 2.95 | -0.90 | 0.00 | -0.46 | 0.00 |
| H17 | -0.34 | 1.50 | -2.23 | 0.02 | -0.10 | 0.23 |
| H18 | 1.09 | -0.85 | -0.88 | -1.24 | 0.58 | -0.56 |
| H19 | 0.37 | -0.80 | -2.49 | -0.40 | 0.27 | 0.55 |
| H20 | -1.82 | -1.60 | -2.84 | -0.09 | 0.23 | 1.09 |
| H21 | -3.99 | -2.38 | -1.85 | -0.34 | -0.18 | -0.43 |
| H22 | -4.43 | -2.15 | 0.56 | -0.28 | -0.12 | 0.08 |
| H23 | -2.74 | -1.19 | 2.00 | -0.43 | 0.31 | 3.07 |
| H24 | -0.59 | -0.40 | 1.10 | 0.32 | 0.16 | 0.19 |
| H25 | 2.75 | -1.03 | 2.05 | 0.06 | 0.49 | -0.25 |
| H26 | 2.50 | 0.53 | 2.78 | -0.47 | 0.67 | 0.69 |
| H27 | 3.87 | 0.34 | 1.69 | -0.83 | -0.20 | -0.01 |

Bond to hydrogen, length, relaxed length, force on H away from its neighbour:
C1–H14 1.16 1.08 -2.35
C1–H15 1.02 1.08 2.52
C3–H16 1.10 1.08 -0.45
C4–H17 1.09 1.08 -0.22
C5–H18 1.14 1.09 -1.47
C5–H19 1.12 1.09 -0.66
C7–H20 1.11 1.07 -1.11
C8–H21 1.07 1.08 0.56
C9–H22 1.08 1.08 0.31
C10–H23 1.01 1.08 3.10
C11–H24 1.07 1.08 0.40
C13–H25 1.10 1.09 -0.52
C13–H26 1.06 1.09 1.02
C13–H27 1.12 1.08 -0.84

# Oc1cc(Cc2ccccc2)[nH]n1

Energy above the relaxed shape: 5.80 eV

| atom | x (Å) | y (Å) | z (Å) | Fx (eV/Å) | Fy (eV/Å) | Fz (eV/Å) |
| --- | --- | --- | --- | --- | --- | --- |
| O1 | 2.37 | -1.38 | -3.97 | 0.77 | -1.33 | 0.67 |
| C2 | 1.64 | -1.27 | -2.86 | -4.34 | 4.23 | 1.61 |
| C3 | 0.32 | -0.52 | -2.72 | 1.63 | -1.73 | -10.79 |
| C4 | 0.08 | -0.53 | -1.49 | -7.96 | 4.72 | 4.13 |
| C5 | -1.17 | 0.06 | -0.77 | -2.58 | -1.36 | -4.07 |
| C6 | -0.89 | 0.34 | 0.61 | -2.03 | 2.97 | 3.29 |
| C7 | -0.39 | 1.71 | 0.92 | 0.02 | -3.57 | -6.66 |
| C8 | -0.06 | 1.78 | 2.13 | 3.60 | 6.41 | 10.97 |
| C9 | -0.41 | 0.99 | 3.29 | 0.97 | 1.42 | 0.18 |
| C10 | -1.06 | -0.14 | 2.97 | -0.37 | -1.33 | 5.50 |
| C11 | -1.42 | -0.41 | 1.74 | 1.75 | 0.49 | -6.18 |
| N12 | 1.07 | -0.88 | -0.79 | 2.10 | -2.24 | -9.80 |
| N13 | 2.00 | -1.34 | -1.63 | 4.84 | -2.29 | 1.28 |
| H14 | 3.12 | -1.94 | -3.67 | -0.11 | 0.40 | -0.57 |
| H15 | -0.25 | -0.21 | -3.68 | 0.56 | -0.50 | 2.27 |
| H16 | -1.66 | 1.05 | -1.39 | 1.61 | -2.77 | 1.66 |
| H17 | -2.00 | -0.80 | -0.85 | 1.54 | 1.85 | 0.13 |
| H18 | 0.09 | 2.40 | 0.17 | -1.17 | -0.95 | 0.62 |
| H19 | 0.54 | 2.94 | 2.54 | -1.70 | -3.44 | -1.41 |
| H20 | -0.24 | 1.20 | 4.42 | 0.23 | 0.17 | -2.41 |
| H21 | -1.29 | -0.85 | 3.83 | -0.02 | 0.89 | -1.35 |
| H22 | -1.83 | -1.32 | 1.48 | -1.07 | -1.62 | -0.39 |
| H23 | 1.21 | -0.90 | 0.05 | 1.74 | -0.42 | 11.31 |

Bond to hydrogen, length, relaxed length, force on H away from its neighbour:
O1–H14 0.98 0.96 -0.49
C3–H15 1.16 1.07 -2.29
C5–H16 1.27 1.09 -3.60
C5–H17 1.20 1.10 -2.40
C7–H18 1.13 1.08 -1.49
C8–H19 1.37 1.07 -4.08
C9–H20 1.16 1.08 -2.28
C10–H21 1.14 1.09 -1.57
C11–H22 1.03 1.08 1.95
N12–H23 0.85 1.00 11.45

# C=C[C@@H](N/C=C\CC)OC

Energy above the relaxed shape: 3.10 eV

| atom | x (Å) | y (Å) | z (Å) | Fx (eV/Å) | Fy (eV/Å) | Fz (eV/Å) |
| --- | --- | --- | --- | --- | --- | --- |
| C1 | -1.20 | -2.00 | -2.79 | 3.02 | -2.40 | 3.36 |
| C2 | -1.67 | -0.82 | -2.42 | 0.63 | -1.28 | -1.96 |
| C3 | -1.45 | -0.20 | -1.16 | -0.58 | 2.54 | 2.53 |
| N4 | -0.30 | -0.58 | -0.33 | -4.83 | -0.19 | -1.35 |
| C5 | -0.42 | -0.60 | 1.07 | -0.45 | 0.65 | -4.42 |
| C6 | 0.63 | -0.44 | 1.76 | 4.93 | -0.50 | 4.19 |
| C7 | 2.08 | -0.43 | 1.25 | 0.52 | -0.32 | 5.14 |
| C8 | 2.82 | 0.89 | 2.02 | 2.29 | -5.73 | -0.56 |
| O9 | -1.51 | 1.31 | -1.52 | 0.31 | -1.62 | 2.45 |
| C10 | -1.60 | 2.03 | -0.26 | 2.55 | 3.72 | -2.95 |
| H11 | -0.50 | -2.56 | -1.92 | -2.01 | 1.24 | -2.60 |
| H12 | -1.33 | -2.49 | -3.72 | -0.19 | 0.00 | -0.30 |
| H13 | -2.20 | -0.32 | -3.18 | -0.84 | 1.04 | -0.29 |
| H14 | -2.39 | -0.34 | -0.56 | 0.95 | 0.08 | -0.06 |
| H15 | 0.52 | -0.52 | -0.84 | 1.74 | 0.07 | -0.26 |
| H16 | -1.38 | -0.55 | 1.45 | -1.87 | -0.15 | 0.59 |
| H17 | 0.55 | -0.41 | 2.86 | -0.09 | -0.06 | -0.49 |
| H18 | 2.03 | -0.38 | 0.22 | 0.78 | 0.35 | -2.07 |
| H19 | 2.70 | -1.42 | 1.61 | -1.67 | 2.28 | -1.04 |
| H20 | 2.80 | 0.65 | 3.15 | -0.31 | 0.73 | -1.85 |
| H21 | 3.97 | 0.63 | 1.68 | -2.70 | 1.88 | 0.70 |
| H22 | 2.25 | 1.71 | 1.68 | 0.24 | 1.43 | -0.12 |
| H23 | -0.68 | 1.95 | 0.39 | -1.13 | -0.17 | -0.62 |
| H24 | -1.71 | 3.19 | -0.59 | 0.71 | -2.35 | 0.59 |
| H25 | -2.51 | 1.95 | 0.22 | -2.01 | -1.23 | 1.41 |

Bond to hydrogen, length, relaxed length, force on H away from its neighbour:
C1–H11 1.25 1.08 -3.49
C1–H12 1.06 1.08 0.29
C2–H13 1.05 1.08 1.13
C3–H14 1.12 1.10 -0.84
N4–H15 0.97 1.01 1.62
C5–H16 1.03 1.08 1.95
C6–H17 1.10 1.08 -0.48
C7–H18 1.03 1.09 2.04
C7–H19 1.22 1.10 -3.00
C8–H20 1.16 1.09 -1.96
C8–H21 1.23 1.09 -3.12
C8–H22 1.05 1.09 1.02
C10–H23 1.13 1.09 -1.27
C10–H24 1.21 1.08 -2.48
C10–H25 1.03 1.10 2.52

# CP(C)/C=C/F

Energy above the relaxed shape: 2.94 eV

| atom | x (Å) | y (Å) | z (Å) | Fx (eV/Å) | Fy (eV/Å) | Fz (eV/Å) |
| --- | --- | --- | --- | --- | --- | --- |
| C1 | -0.93 | 1.51 | -0.46 | 0.11 | 0.01 | -0.05 |
| P2 | -0.66 | -0.01 | 0.54 | 0.00 | -0.03 | 0.25 |
| C3 | -1.10 | -1.26 | -0.74 | 0.11 | -0.01 | -0.04 |
| C4 | 1.14 | -0.11 | 0.44 | -6.69 | 1.58 | -11.40 |
| C5 | 1.97 | -0.25 | 1.26 | 1.95 | -1.93 | 17.43 |
| F6 | 3.18 | -0.35 | 1.55 | 4.17 | -0.07 | -1.70 |
| H7 | -1.99 | 1.62 | -0.66 | 0.01 | -0.03 | 0.03 |
| H8 | -0.59 | 2.37 | 0.10 | -0.01 | -0.01 | 0.00 |
| H9 | -0.39 | 1.47 | -1.41 | -0.02 | 0.00 | 0.02 |
| H10 | -2.16 | -1.20 | -0.95 | 0.00 | 0.02 | 0.03 |
| H11 | -0.54 | -1.11 | -1.66 | -0.02 | -0.01 | 0.02 |
| H12 | -0.88 | -2.26 | -0.36 | 0.00 | 0.01 | -0.01 |
| H13 | 1.67 | -0.04 | -0.51 | -0.62 | 0.17 | -1.25 |
| H14 | 1.43 | -0.35 | 2.55 | 1.02 | 0.28 | -3.32 |

Bond to hydrogen, length, relaxed length, force on H away from its neighbour:
C1–H7 1.08 1.08 -0.02
C1–H8 1.08 1.08 -0.01
C1–H9 1.09 1.09 -0.03
C3–H10 1.08 1.08 0.00
C3–H11 1.09 1.09 -0.03
C3–H12 1.09 1.09 -0.01
C4–H13 1.09 1.09 0.80
C5–H14 1.40 1.07 -3.47

# O=C(O)CCl

Energy above the relaxed shape: 1.81 eV

| atom | x (Å) | y (Å) | z (Å) | Fx (eV/Å) | Fy (eV/Å) | Fz (eV/Å) |
| --- | --- | --- | --- | --- | --- | --- |
| O1 | -0.97 | -1.34 | 0.14 | 0.53 | -2.20 | 0.18 |
| C2 | -0.01 | -0.64 | 0.25 | -7.21 | 4.42 | -4.08 |
| O3 | 0.93 | -0.61 | 1.03 | 5.46 | -5.95 | 4.68 |
| C4 | -0.13 | 0.82 | -0.46 | 3.43 | -1.99 | 0.46 |
| Cl5 | -1.49 | 1.11 | -1.45 | -0.91 | -0.11 | -0.39 |
| H6 | 1.04 | -1.74 | 1.39 | -0.48 | 4.73 | -1.08 |
| H7 | -0.09 | 1.53 | 0.38 | 0.30 | -0.03 | -0.66 |
| H8 | 0.80 | 0.75 | -1.11 | -1.13 | 1.14 | 0.89 |

Bond to hydrogen, length, relaxed length, force on H away from its neighbour:
O3–H6 1.19 0.96 -4.86
C4–H7 1.10 1.09 -0.51
C4–H8 1.14 1.08 -1.50

# C=CC/C=C(/C)[N+](=O)[O-]

Energy above the relaxed shape: 0.99 eV

| atom | x (Å) | y (Å) | z (Å) | Fx (eV/Å) | Fy (eV/Å) | Fz (eV/Å) |
| --- | --- | --- | --- | --- | --- | --- |
| C1 | 3.25 | -0.35 | 0.33 | -6.42 | -1.66 | -2.95 |
| C2 | 2.01 | 0.23 | 0.05 | 4.12 | -2.32 | -0.44 |
| C3 | 0.98 | -0.45 | -0.78 | 0.53 | -2.22 | -0.04 |
| C4 | -0.21 | -0.58 | 0.05 | -1.87 | -1.73 | 1.43 |
| C5 | -1.32 | 0.16 | 0.02 | -0.95 | -2.01 | 2.34 |
| C6 | -2.57 | -0.09 | 0.88 | 0.25 | 0.85 | -0.11 |
| N7 | -1.43 | 1.25 | -0.81 | -3.38 | 3.70 | -1.93 |
| O8 | -0.50 | 1.99 | -1.05 | 1.79 | -0.06 | -0.10 |
| O9 | -2.59 | 1.57 | -1.20 | 1.21 | -1.23 | 0.50 |
| H10 | 3.38 | -1.40 | 0.07 | 0.20 | 0.39 | -0.02 |
| H11 | 3.93 | 0.10 | 0.87 | 3.38 | 2.31 | 2.58 |
| H12 | 1.86 | 1.24 | 0.29 | -0.47 | 1.36 | 0.41 |
| H13 | 0.69 | 0.07 | -1.67 | 0.41 | 0.35 | -0.53 |
| H14 | 1.28 | -1.55 | -1.04 | -0.07 | 1.95 | 0.26 |
| H15 | -0.33 | -1.46 | 0.75 | 0.59 | 1.07 | -0.75 |
| H16 | -2.40 | -0.87 | 1.62 | 0.26 | -0.28 | -0.16 |
| H17 | -3.43 | -0.35 | 0.25 | 0.24 | 0.10 | 0.21 |
| H18 | -2.83 | 0.82 | 1.47 | 0.19 | -0.55 | -0.70 |

Bond to hydrogen, length, relaxed length, force on H away from its neighbour:
C1–H10 1.09 1.08 -0.35
C1–H11 0.98 1.08 4.84
C2–H12 1.05 1.09 1.47
C3–H13 1.07 1.08 0.50
C3–H14 1.17 1.09 -1.91
C4–H15 1.13 1.09 -1.36
C6–H16 1.09 1.09 0.13
C6–H17 1.10 1.09 -0.33
C6–H18 1.12 1.09 -0.86

# COc1ccc([C@@](N)(O)CCl)cc1

Energy above the relaxed shape: 0.22 eV

| atom | x (Å) | y (Å) | z (Å) | Fx (eV/Å) | Fy (eV/Å) | Fz (eV/Å) |
| --- | --- | --- | --- | --- | --- | --- |
| C1 | 0.91 | 1.17 | 4.08 | 0.00 | 0.04 | -0.01 |
| O2 | 1.66 | 0.60 | 3.03 | 0.00 | -0.01 | -0.03 |
| C3 | 0.99 | 0.33 | 1.88 | 0.01 | 0.00 | 0.01 |
| C4 | -0.36 | 0.57 | 1.68 | -0.04 | 0.02 | 0.01 |
| C5 | -0.94 | 0.25 | 0.45 | -0.01 | -0.02 | -0.02 |
| C6 | -0.19 | -0.32 | -0.57 | -0.33 | -0.02 | 0.01 |
| C7 | -0.81 | -0.63 | -1.92 | -0.57 | -0.07 | -0.65 |
| N8 | -0.27 | -1.87 | -2.43 | 0.03 | 0.01 | 0.12 |
| O9 | -2.25 | -0.63 | -1.83 | 2.62 | 0.11 | 5.42 |
| C10 | -0.41 | 0.50 | -2.87 | 0.05 | 0.00 | 0.00 |
| Cl11 | -1.15 | 0.27 | -4.49 | 0.04 | 0.02 | 0.00 |
| C12 | 1.17 | -0.56 | -0.35 | 0.00 | -0.04 | -0.05 |
| C13 | 1.76 | -0.24 | 0.86 | -0.01 | 0.02 | 0.01 |
| H14 | 0.48 | 2.13 | 3.79 | 0.01 | -0.02 | 0.01 |
| H15 | 0.11 | 0.50 | 4.41 | -0.02 | -0.02 | 0.01 |
| H16 | 1.60 | 1.32 | 4.90 | 0.00 | 0.00 | 0.00 |
| H17 | -0.98 | 1.00 | 2.45 | 0.01 | -0.01 | -0.01 |
| H18 | -2.00 | 0.43 | 0.30 | -0.01 | 0.00 | -0.02 |
| H19 | -0.63 | -2.05 | -3.36 | -0.01 | 0.01 | -0.02 |
| H20 | -0.57 | -2.63 | -1.83 | 0.01 | 0.01 | -0.01 |
| H21 | -2.60 | -0.65 | -2.64 | -1.79 | -0.06 | -4.77 |
| H22 | -0.77 | 1.45 | -2.49 | 0.00 | 0.00 | 0.00 |
| H23 | 0.67 | 0.52 | -3.01 | 0.01 | 0.02 | 0.00 |
| H24 | 1.76 | -1.02 | -1.14 | -0.01 | 0.00 | 0.01 |
| H25 | 2.80 | -0.43 | 1.04 | 0.00 | 0.00 | 0.00 |

Bond to hydrogen, length, relaxed length, force on H away from its neighbour:
C1–H14 1.09 1.09 -0.02
C1–H15 1.09 1.09 0.03
C1–H16 1.08 1.08 0.00
C4–H17 1.08 1.08 -0.02
C5–H18 1.09 1.09 0.01
N8–H19 1.01 1.01 0.02
N8–H20 1.01 1.01 -0.02
O9–H21 0.88 0.96 5.09
C10–H22 1.08 1.08 0.00
C10–H23 1.09 1.09 0.01
C12–H24 1.09 1.09 -0.01
C13–H25 1.07 1.07 0.00